# Bond strengths, computed (gas phase, 298.15 K, machine-learned potential, ±2 kJ/mol)

## O=C(CC(c1c[nH]nn1)c1cnsn1)c1cccc2conc12

| bond | radicals formed | bond dissociation enthalpy (kJ/mol) |
| --- | --- | --- |
| C-H | O=C(CC(c1[c][nH]nn1)c1cnsn1)c1cccc2conc12 + [H] (hydrogen atom) | 510 |
| C-H | O=C(CC(c1c[nH]nn1)c1cnsn1)c1cccc2[c]onc12 + [H] (hydrogen atom) | 498 |
| C-H | O=C(CC(c1c[nH]nn1)c1cnsn1)c1[c]ccc2conc12 + [H] (hydrogen atom) | 480 |
| C-H | O=C(CC(c1c[nH]nn1)c1cnsn1)c1cc[c]c2conc12 + [H] (hydrogen atom) | 476 |
| C-H | O=C(CC(c1c[nH]nn1)c1cnsn1)c1c[c]cc2conc12 + [H] (hydrogen atom) | 475 |
| C-H | O=C(CC(c1[c]nsn1)c1c[nH]nn1)c1cccc2conc12 + [H] (hydrogen atom) | 474 |
| N-H | O=C(CC(C1=C[N]N=N1)c1cnsn1)c1cccc2conc12 + [H] (hydrogen atom) | 444 |
| C-C | O=[C]CC(c1c[nH]nn1)c1cnsn1 + [c]1cccc2conc12 | 423 |
| C-C | O=C(C[CH]c1cnsn1)c1cccc2conc12 + [c]1c[nH]nn1 | 420 |
| C-C | O=C(C[CH]c1c[nH]nn1)c1cccc2conc12 + [c]1cnsn1 | 404 |
| C-H | O=C([CH]C(c1c[nH]nn1)c1cnsn1)c1cccc2conc12 + [H] (hydrogen atom) | 390 |
| C-C | O=[C]c1cccc2conc12 + [CH2]C(c1c[nH]nn1)c1cnsn1 | 373 |
| C-H | O=C(C[C](c1c[nH]nn1)c1cnsn1)c1cccc2conc12 + [H] (hydrogen atom) | 344 |
| C-C | [CH2]C(=O)c1cccc2conc12 + [CH](c1c[nH]nn1)c1cnsn1 | 271 |

## CN(C)c1cnccc1CN

| bond | radicals formed | bond dissociation enthalpy (kJ/mol) |
| --- | --- | --- |
| C-H | CN(C)c1cnc[c]c1CN + [H] (hydrogen atom) | 470 |
| C-H | CN(C)c1cn[c]cc1CN + [H] (hydrogen atom) | 450 |
| C-H | CN(C)c1[c]nccc1CN + [H] (hydrogen atom) | 441 |
| N-H | CN(C)c1cnccc1C[NH] + [H] (hydrogen atom) | 418 |
| C-N | C[N]C + NCc1[c]cncc1 | 390 |
| C-C | CN(C)c1[c]ccnc1 + [CH2]N | 387 |
| C-H | [CH2]N(C)c1cnccc1CN + [H] (hydrogen atom) | 385 |
| C-H | CN(C)c1cnccc1[CH]N + [H] (hydrogen atom) | 330 |
| C-N | [CH2]c1ccncc1N(C)C + [NH2] (amino radical) | 306 |
| C-N | [CH3] (methyl radical) + C[N]c1cnccc1CN | 282 |

## NCc1ncccc1C=O

| bond | radicals formed | bond dissociation enthalpy (kJ/mol) |
| --- | --- | --- |
| C-H | NCc1nc[c]cc1C=O + [H] (hydrogen atom) | 475 |
| C-H | NCc1ncc[c]c1C=O + [H] (hydrogen atom) | 470 |
| C-H | NCc1n[c]ccc1C=O + [H] (hydrogen atom) | 449 |
| N-H | [NH]Cc1ncccc1C=O + [H] (hydrogen atom) | 423 |
| C-C | NCc1[c]cccn1 + [CH]=O (formyl radical) | 407 |
| C-C | [CH2]N + O=Cc1[c]nccc1 | 381 |
| C-H | NCc1ncccc1[C]=O + [H] (hydrogen atom) | 379 |
| C-N | [NH2] (amino radical) + [CH2]c1ncccc1C=O | 314 |
| C-H | N[CH]c1ncccc1C=O + [H] (hydrogen atom) | 310 |

## CCc1nc2ccc(Cl)cc2[nH]1

| bond | radicals formed | bond dissociation enthalpy (kJ/mol) |
| --- | --- | --- |
| C-H | CCc1nc2ccc(Cl)[c]c2[nH]1 + [H] (hydrogen atom) | 481 |
| C-H | CCc1nc2c[c]c(Cl)cc2[nH]1 + [H] (hydrogen atom) | 480 |
| C-H | CCc1nc2[c]cc(Cl)cc2[nH]1 + [H] (hydrogen atom) | 480 |
| C-C | [CH2]C (ethyl radical) + Clc1ccc2n[c][nH]c2c1 | 455 |
| C-H | [CH2]Cc1nc2ccc(Cl)cc2[nH]1 + [H] (hydrogen atom) | 424 |
| N-H | CCC1=Nc2ccc(Cl)cc2[N]1 + [H] (hydrogen atom) | 416 |
| C-Cl | CCc1nc2cc[c]cc2[nH]1 + [Cl] (chlorine atom) | 405 |
| C-H | C[CH]c1nc2ccc(Cl)cc2[nH]1 + [H] (hydrogen atom) | 363 |
| C-C | [CH3] (methyl radical) + [CH2]c1nc2ccc(Cl)cc2[nH]1 | 326 |